Bond strengths of CC(=O)OCC=CC(=O)CCc1ccccc1, calculated (gas phase, 298.15 K, ±3 kJ/mol):

bond	radicals formed	bond dissociation enthalpy (kJ/mol)
C-C	methyl radical, [CH3] + O=[C]OCC=CC(=O)CCc1ccccc1	398
C-O	acetyl radical, C[C]=O + [O]CC=CC(=O)CCc1ccccc1	422
C-O	CC([O])=O + [CH2]C=CC(=O)CCc1ccccc1	300
C-C	[CH2]OC(C)=O + [CH]=CC(=O)CCc1ccccc1	423
C-C	[CH]=CCOC(C)=O + O=[C]CCc1ccccc1	408
C-C	CC(=O)OCC=C[C]=O + [CH2]Cc1ccccc1	357
C-C	[CH2]C(=O)C=CCOC(C)=O + benzyl radical, [CH2]c1ccccc1	308
C-C	[CH2]CC(=O)C=CCOC(C)=O + phenyl radical, [c]1ccccc1	433
C-H	[CH2]C(=O)OCC=CC(=O)CCc1ccccc1 + hydrogen atom, [H]	416
C-H	CC(=O)O[CH]C=CC(=O)CCc1ccccc1 + hydrogen atom, [H]	339
C-H	CC(=O)OC[C]=CC(=O)CCc1ccccc1 + hydrogen atom, [H]	458
C-H	CC(=O)OCC=[C]C(=O)CCc1ccccc1 + hydrogen atom, [H]	456
C-H	CC(=O)OCC=CC(=O)[CH]Cc1ccccc1 + hydrogen atom, [H]	392
C-H	CC(=O)OCC=CC(=O)C[CH]c1ccccc1 + hydrogen atom, [H]	375
C-H	CC(=O)OCC=CC(=O)CCc1[c]cccc1 + hydrogen atom, [H]	474
C-H	CC(=O)OCC=CC(=O)CCc1c[c]ccc1 + hydrogen atom, [H]	471
C-H	CC(=O)OCC=CC(=O)CCc1cc[c]cc1 + hydrogen atom, [H]	470